Computed reaction energies (gas phase, 298.15 K, from a machine-learned potential, ±3 kJ/mol)

| reaction | type | heat of reaction (kJ/mol) |
| --- | --- | --- |
| CC(=O)NCNC(=O)C(N)Oc1ccccc1 + ClCl = CC(=O)NC(Cl)NC(=O)C(N)Oc1ccccc1 + Cl | chlorination of a saturated carbon | -113 |
| CC(=O)NCNC(=O)C(N)Oc1ccccc1 + O = CC(=O)O + NCNC(=O)C(N)Oc1ccccc1 | hydrolysis of the C(=O)-N bond | 25 |
| CC(=O)NCNC(=O)C(N)Oc1ccccc1 + ClCl = NC(Oc1ccccc1)C(=O)NCNC(=O)CCl + Cl | chlorination of a saturated carbon | -110 |
| CC(=O)NCNC(=O)C(N)c1ccccc1 + ClCl = CC(=O)NCNC(=O)C(N)c1ccc(Cl)cc1 + Cl | chlorination of the aromatic ring | -132 |
| CC(=O)NCNC(=O)C(N)c1ccccc1 + ClCl = CC(=O)NC(Cl)NC(=O)C(N)c1ccccc1 + Cl | chlorination of a saturated carbon | -116 |
| CC(=O)NCNC(=O)C(N)c1ccccc1 + ClCl = CC(=O)NCNC(=O)C(N)(Cl)c1ccccc1 + Cl | chlorination of a saturated carbon | -136 |
| CC(=O)OC(N)C(=O)NCBr + Cl = CC(=O)OC(N)C(=O)NCCl + Br | exchange of bromine for chlorine | 14 |
| CC(=O)OC(N)C(=O)NCBr + N = CC(=O)OC(N)C(=O)NCN + Br | exchange of bromine for amino | 5 |
| CC(=O)OC(N)C(=O)NCBr + ClCl = CC(=O)OC(N)C(=O)NC(Cl)Br + Cl | chlorination of a saturated carbon | -99 |
| CC(=O)OC(N)C(=O)NCBr + O = CC(=O)OC(N)C(=O)O + NCBr | hydrolysis of the C(=O)-N bond | 23 |
| CC(=O)OC(N)C(=O)NCC(=O)O + O = CC(=O)O + NC(O)C(=O)NCC(=O)O | hydrolysis of the C(=O)-O bond | 1 |
| CC(=O)OC(N)C(=O)NCC(=O)O + C = CC(=O)NCC(=O)O + CC(=O)OCN | exchange of groups with methane | 21 |
| CC(=O)OC(N)C(=O)NCC(=O)O + CN = CNC(=O)CNC(=O)C(N)OC(C)=O + O | condensation of the acid with methylamine | -35 |
| CC(=O)OC(N)C(=O)NCC(=O)O = CNC(=O)C(N)OC(C)=O + O=C=O | loss of carbon dioxide | -27 |
| CC(=O)OC(N)C(=O)NCC(F)(F)F + O = CC(=O)O + NC(O)C(=O)NCC(F)(F)F | hydrolysis of the C(=O)-O bond | -1 |
| CC(=O)OC(N)C(=O)NCC(F)(F)F + O = CC(=O)OC(N)C(=O)O + NCC(F)(F)F | hydrolysis of the C(=O)-N bond | 30 |
| CC(=O)OC(N)C(=O)NCC(F)(F)F + C = CC(F)(F)F + CNC(=O)C(N)OC(C)=O | exchange of groups with methane | 1 |
| CC(=O)OC(N)C(=O)NCC(F)(F)F + ClCl = NC(OC(=O)CCl)C(=O)NCC(F)(F)F + Cl | chlorination of a saturated carbon | -96 |
| CC(=O)OC(N)C(=O)NCC(N)=O + O = CC(=O)OC(N)C(=O)NCC(=O)O + N | hydrolysis of the C(=O)-N bond | 7 |
| CC(=O)OC(N)C(=O)NCC(N)=O + C = CC(N)=O + CNC(=O)C(N)OC(C)=O | exchange of groups with methane | 17 |
| CC(=O)OC(N)C(=O)NCC(N)=O + O = CC(=O)O + NC(=O)CNC(=O)C(N)O | hydrolysis of the C(=O)-O bond | -4 |
| CC(=O)OC(N)C(=O)NCC(N)=O + ClCl = CC(=O)OC(N)C(=O)NC(Cl)C(N)=O + Cl | chlorination of a saturated carbon | -114 |